Relaxed molecules: calculated positions (nm); atoms in the order of the SMILES, hydrogens last

## C=CC/C=C(/C)C1CC1

C1: at (-0.0096, -0.2767, 0.0648)
C2: at (-0.0553, -0.1985, 0.1626)
C3: at (-0.0204, -0.0535, 0.1818)
C4: at (0.0909, -0.0039, 0.0947)
C5: at (0.0811, 0.0819, -0.0075)
C6: at (0.2034, 0.1307, -0.0798)
C7: at (-0.0475, 0.1398, -0.0560)
C8: at (-0.1700, 0.0557, -0.0781)
C9: at (-0.0935, 0.1081, -0.1962)
H10: at (0.0591, -0.2389, -0.0098)
H11: at (-0.0400, -0.3801, 0.0574)
H12: at (-0.1242, -0.2401, 0.2353)
H13: at (-0.1099, 0.0069, 0.1674)
H14: at (0.0086, -0.0395, 0.2864)
H15: at (0.1898, -0.0413, 0.1195)
H16: at (0.1983, 0.1063, -0.1860)
H17: at (0.2942, 0.0876, -0.0382)
H18: at (0.2106, 0.2394, -0.0728)
H19: at (-0.0653, 0.2422, -0.0252)
H20: at (-0.2663, 0.0995, -0.0563)
H21: at (-0.1621, -0.0500, -0.0574)
H22: at (-0.0348, 0.0367, -0.2521)
H23: at (-0.1371, 0.1875, -0.2548)

## COC(=O)[C@H]1N[C@H]1Cc1ccccc1

C1: at (-0.1096, 0.1091, -0.3094)
O2: at (-0.1598, 0.1136, -0.1753)
C3: at (-0.1811, -0.0061, -0.1197)
O4: at (-0.1624, -0.1111, -0.1766)
C5: at (-0.2298, 0.0079, 0.0196)
N6: at (-0.2901, -0.1098, 0.0835)
C7: at (-0.1585, -0.0656, 0.1281)
C8: at (-0.0343, -0.1480, 0.1030)
C9: at (0.0885, -0.0611, 0.0969)
C10: at (0.1470, -0.0291, -0.0255)
C11: at (0.2576, 0.0550, -0.0314)
C12: at (0.3112, 0.1085, 0.0852)
C13: at (0.2538, 0.0767, 0.2078)
C14: at (0.1434, -0.0075, 0.2135)
H15: at (-0.1016, 0.2125, -0.3407)
H16: at (-0.0122, 0.0607, -0.3114)
H17: at (-0.1781, 0.0543, -0.3735)
H18: at (-0.2756, 0.1029, 0.0426)
H19: at (-0.2777, -0.1877, 0.0191)
H20: at (-0.1607, -0.0164, 0.2246)
H21: at (-0.0454, -0.2036, 0.0100)
H22: at (-0.0250, -0.2205, 0.1840)
H23: at (0.1059, -0.0713, -0.1164)
H24: at (0.3023, 0.0785, -0.1271)
H25: at (0.3973, 0.1736, 0.0806)
H26: at (0.2954, 0.1171, 0.2991)
H27: at (0.0997, -0.0326, 0.3093)